Computed vibrations (gas phase, harmonic):

CP(C)c1cccc(-c2cccs2)c1, C12H13PS:

Harmonic vibrations (cm^-1): 24, 37, 78, 83, 117, 174, 199, 207, 244, 261, 271, 308, 328, 360, 427, 448, 496, 560, 608, 626, 669, 694, 706, 708, 724, 762, 772, 804, 828, 843, 870, 887, 910, 917, 918, 937, 968, 998, 1003, 1014, 1071, 1100, 1104, 1137, 1190, 1242, 1288, 1298, 1316, 1328, 1348, 1379, 1436, 1464, 1467, 1476, 1476, 1480, 1514, 1572, 1615, 1639, 3028, 3030, 3115, 3115, 3129, 3130, 3164, 3178, 3189, 3203, 3212, 3226, 3255
Zero-point energy: 560 kJ/mol
Entropy at 298.15 K (vibrations below 60 cm^-1 counted as 60): 493.6 J/(mol K)
Rotational constants (GHz): 1.006, 0.316, 0.261

Nc1ccc(/C=C/C=C\c2cccs2)cc1, C14H13NS:

Harmonic vibrations (cm^-1): 20, 26, 40, 69, 118, 138, 164, 220, 228, 276, 288, 357, 369, 412, 430, 440, 507, 517, 544, 566, 592, 618, 650, 663, 703, 716, 729, 765, 771, 814, 824, 834, 845, 870, 871, 872, 914, 946, 961, 970, 999, 1030, 1062, 1081, 1092, 1104, 1147, 1198, 1207, 1236, 1250, 1289, 1307, 1317, 1340, 1348, 1361, 1368, 1442, 1466, 1483, 1547, 1558, 1623, 1643, 1654, 1664, 1676, 3135, 3146, 3166, 3168, 3170, 3184, 3189, 3198, 3208, 3226, 3254, 3568, 3671
Zero-point energy: 607 kJ/mol
Entropy at 298.15 K (vibrations below 60 cm^-1 counted as 60): 507.4 J/(mol K)
Rotational constants (GHz): 1.305, 0.174, 0.153